Enthalpies of homolysis, computed (isolated molecules, 298.15 K, some bonds left out, ±2 kJ/mol)

Sc1ccc(-c2ccccc2)o1

| bond | radicals formed | enthalpy of homolysis (kJ/mol) |
| --- | --- | --- |
| C-S | [SH] + [c]1ccc(-c2ccccc2)o1 | 398.0 |
| C-C | Sc1cc[c]o1 + [c]1ccccc1 | 533.0 |
| S-H | [S]c1ccc(-c2ccccc2)o1 + [H] | 294.1 |
| C-H | Sc1[c]cc(-c2ccccc2)o1 + [H] | 503.3 |
| C-H | Sc1c[c]c(-c2ccccc2)o1 + [H] | 499.6 |
| C-H | Sc1ccc(-c2[c]cccc2)o1 + [H] | 471.7 |
| C-H | Sc1ccc(-c2c[c]ccc2)o1 + [H] | 471.7 |
| C-H | Sc1ccc(-c2cc[c]cc2)o1 + [H] | 473.1 |

Sc1ccc(C2CO2)o1

| bond | radicals formed | enthalpy of homolysis (kJ/mol) |
| --- | --- | --- |
| C-S | [SH] + [c]1ccc(C2CO2)o1 | 395.6 |
| C-C | Sc1cc[c]o1 + [CH]1CO1 | 486.5 |
| S-H | [S]c1ccc(C2CO2)o1 + [H] | 300.9 |
| C-H | Sc1[c]cc(C2CO2)o1 + [H] | 503.1 |
| C-H | Sc1c[c]c(C2CO2)o1 + [H] | 502.4 |
| C-H | Sc1ccc([C]2CO2)o1 + [H] | 403.8 |
| C-H | Sc1ccc(C2[CH]O2)o1 + [H] | 432.9 |

Sc1ccco1

| bond | radicals formed | enthalpy of homolysis (kJ/mol) |
| --- | --- | --- |
| C-S | [SH] + [c]1ccco1 | 396.5 |
| S-H | [S]c1ccco1 + [H] | 305.3 |
| C-H | Sc1c[c]co1 + [H] | 501.2 |
| C-H | Sc1cc[c]o1 + [H] | 499.7 |

[N-]=[N+]=Cc1ccc(F)o1

| bond | radicals formed | enthalpy of homolysis (kJ/mol) |
| --- | --- | --- |
| C-C | [CH]=[N+]=[N-] + Fc1cc[c]o1 | 463.8 |
| C-F | [N-]=[N+]=Cc1cc[c]o1 + [F] | 545.7 |
| C-H | [N-]=[N+]=[C]c1ccc(F)o1 + [H] | 363.8 |
| C-H | [N-]=[N+]=Cc1[c]cc(F)o1 + [H] | 504.4 |
| C-H | [N-]=[N+]=Cc1c[c]c(F)o1 + [H] | 510.3 |

[N-]=[N+]=Cc1ccc(S)o1

| bond | radicals formed | enthalpy of homolysis (kJ/mol) |
| --- | --- | --- |
| C-C | [CH]=[N+]=[N-] + Sc1cc[c]o1 | 462.4 |
| C-S | [N-]=[N+]=Cc1cc[c]o1 + [SH] | 401.2 |
| C-H | [N-]=[N+]=Cc1[c]cc(S)o1 + [H] | 503.4 |
| C-H | [N-]=[N+]=Cc1c[c]c(S)o1 + [H] | 502.9 |
| S-H | [N-]=[N+]=Cc1ccc([S])o1 + [H] | 285.0 |

[N-]=[N+]=NC(=O)c1ccc(N)o1

| bond | radicals formed | enthalpy of homolysis (kJ/mol) |
| --- | --- | --- |
| C-N | [N]=[N+]=[N-] + Nc1ccc([C]=O)o1 | 324.9 |
| C-C | [N-]=[N+]=N[C]=O + Nc1cc[c]o1 | 477.8 |
| C-N | [N-]=[N+]=NC(=O)c1cc[c]o1 + [NH2] | 477.1 |
| C-H | [N-]=[N+]=NC(=O)c1[c]cc(N)o1 + [H] | 503.5 |
| C-H | [N-]=[N+]=NC(=O)c1c[c]c(N)o1 + [H] | 506.6 |
| N-H | [N-]=[N+]=NC(=O)c1ccc([NH])o1 + [H] | 340.1 |